Calculated conformers of O=C(/C=C/CCc1ccccc1)CCl (isolated molecules, atoms numbered as in the SMILES, hydrogens last, ±0.004 eV)

conformer: shape | ΔE (eV)
1: O1-C2-C3-C4 177°; C3-C4-C5-C6 -117°; C4-C5-C6-C7 -61°; C5-C6-C7-C8 100°; O1-C2-C13-Cl14 109° | 0.000
2: O1-C2-C3-C4 -6°; C3-C4-C5-C6 104°; C4-C5-C6-C7 -66°; C5-C6-C7-C8 -83°; O1-C2-C13-Cl14 127° | 0.002
3: O1-C2-C3-C4 2°; C3-C4-C5-C6 -105°; C4-C5-C6-C7 64°; C5-C6-C7-C8 79°; O1-C2-C13-Cl14 129° | 0.005
4: O1-C2-C3-C4 1°; C3-C4-C5-C6 114°; C4-C5-C6-C7 -65°; C5-C6-C7-C8 92°; O1-C2-C13-Cl14 -132° | 0.006
5: O1-C2-C3-C4 175°; C3-C4-C5-C6 -114°; C4-C5-C6-C7 64°; C5-C6-C7-C8 -95°; O1-C2-C13-Cl14 111° | 0.008